**Computed enthalpies of isomers (gas phase, 298.15 K, ±0.018 eV)**

C10H17NO

isomer: enthalpy above the lowest of these (eV)
C=C(CN)CO/C=C/C1CCC1: 0.678
C=C[C@H](CO)N/C=C\C1CCC1: 0.450
O[C@H]([C@@H]1CN1)[C@]12CCCC[C@H]1C2: 0.000

C15H27NO3SSi

C[Si](C)(C)C[C@H](c1cnoc1)[C@@H]1CCCC[C@@H]1S(C)(=O)=O: 0.053
C[Si](C)(C)C[C@H](c1cnoc1)[C@@H]1CCCC[C@H]1S(C)(=O)=O: 0.000
C[Si](C)(C)C[C@H](c1cnoc1)[C@H]1CCCC[C@H]1S(C)(=O)=O: 0.095